Vibrations of C[S@](=O)/C(=C/C=O)C1CC1, C7H10O2S, computed (isolated molecules, harmonic)

Vibrational wavenumbers, cm⁻¹: 51, 66, 105, 132, 156, 177, 223, 245, 278, 308, 355, 394, 432, 472, 616, 685, 752, 798, 827, 871, 915, 948, 952, 976, 994, 1019, 1063, 1092, 1113, 1127, 1132, 1166, 1208, 1223, 1300, 1326, 1394, 1424, 1458, 1472, 1476, 1514, 1665, 1738, 2972, 3049, 3149, 3150, 3155, 3160, 3162, 3174, 3238, 3251
Zero-point energy: 4.283 eV
Entropy at 298.15 K (vibrations below 60 cm^-1 counted as 60): 437.6 J/(mol K)
Rotational constants (GHz): 1.331, 0.932, 0.614